# Bond dissociation enthalpies (computed, gas phase, 298.15 K, from a machine-learned potential, ±0.6 kcal/mol)

## NCOC(=O)c1cccc(-c2ccccc2)c1

bond	radicals formed	bond dissociation enthalpy (kcal/mol)
C-C	NCOC(=O)c1c[c]ccc1 + phenyl radical, [c]1ccccc1	118.2
C-H	NCOC(=O)c1[c]ccc(-c2ccccc2)c1 + hydrogen atom, [H]	114.0
C-H	NCOC(=O)c1[c]c(-c2ccccc2)ccc1 + hydrogen atom, [H]	113.5
C-H	NCOC(=O)c1cccc(-c2cc[c]cc2)c1 + hydrogen atom, [H]	113.0
C-H	NCOC(=O)c1c[c]cc(-c2ccccc2)c1 + hydrogen atom, [H]	112.9
C-H	NCOC(=O)c1cccc(-c2c[c]ccc2)c1 + hydrogen atom, [H]	112.7
C-H	NCOC(=O)c1cc[c]c(-c2ccccc2)c1 + hydrogen atom, [H]	112.6
C-H	NCOC(=O)c1cccc(-c2[c]cccc2)c1 + hydrogen atom, [H]	112.4
C-C	NCO[C]=O + [c]1cccc(-c2ccccc2)c1	107.8
N-H	[NH]COC(=O)c1cccc(-c2ccccc2)c1 + hydrogen atom, [H]	105.2
C-O	NC[O] + O=[C]c1cccc(-c2ccccc2)c1	101.2
C-H	N[CH]OC(=O)c1cccc(-c2ccccc2)c1 + hydrogen atom, [H]	98.2
C-N	amino radical, [NH2] + [CH2]OC(=O)c1cccc(-c2ccccc2)c1	91.8
C-O	[CH2]N + [O]C(=O)c1cccc(-c2ccccc2)c1	88.6

## NCOC(=O)c1cccc(Br)c1

bond	radicals formed	bond dissociation enthalpy (kcal/mol)
C-H	NCOC(=O)c1[c]c(Br)ccc1 + hydrogen atom, [H]	114.9
C-H	NCOC(=O)c1[c]ccc(Br)c1 + hydrogen atom, [H]	114.5
C-H	NCOC(=O)c1cc[c]c(Br)c1 + hydrogen atom, [H]	114.2
C-H	NCOC(=O)c1c[c]cc(Br)c1 + hydrogen atom, [H]	113.1
C-C	NCO[C]=O + Brc1c[c]ccc1	106.0
N-H	[NH]COC(=O)c1cccc(Br)c1 + hydrogen atom, [H]	104.0
C-O	NC[O] + O=[C]c1cccc(Br)c1	100.2
C-H	N[CH]OC(=O)c1cccc(Br)c1 + hydrogen atom, [H]	96.8
C-N	amino radical, [NH2] + [CH2]OC(=O)c1cccc(Br)c1	90.7
C-O	[CH2]N + [O]C(=O)c1cccc(Br)c1	88.1
C-Br	NCOC(=O)c1c[c]ccc1 + bromine atom, [Br]	80.5

## NCOC(=O)c1cccc(C(N)=O)c1

bond	radicals formed	bond dissociation enthalpy (kcal/mol)
C-H	NCOC(=O)c1[c]ccc(C(N)=O)c1 + hydrogen atom, [H]	115.0
C-H	NCOC(=O)c1c[c]cc(C(N)=O)c1 + hydrogen atom, [H]	113.2
C-H	NCOC(=O)c1cc[c]c(C(N)=O)c1 + hydrogen atom, [H]	112.6
C-H	NCOC(=O)c1[c]c(C(N)=O)ccc1 + hydrogen atom, [H]	111.7
N-H	[NH]C(=O)c1cccc(C(=O)OCN)c1 + hydrogen atom, [H]	110.7
C-C	NCO[C]=O + NC(=O)c1c[c]ccc1	107.9
N-H	[NH]COC(=O)c1cccc(C(N)=O)c1 + hydrogen atom, [H]	105.0
C-O	NC[O] + NC(=O)c1cccc([C]=O)c1	101.4
C-C	NCOC(=O)c1c[c]ccc1 + N[C]=O	100.7
C-N	NCOC(=O)c1cccc([C]=O)c1 + amino radical, [NH2]	98.5
C-H	N[CH]OC(=O)c1cccc(C(N)=O)c1 + hydrogen atom, [H]	97.9
C-N	amino radical, [NH2] + [CH2]OC(=O)c1cccc(C(N)=O)c1	92.1
C-O	[CH2]N + NC(=O)c1cccc(C([O])=O)c1	89.2

## NCOC(=O)c1cccc(Cl)c1

bond	radicals formed	bond dissociation enthalpy (kcal/mol)
C-H	NCOC(=O)c1[c]ccc(Cl)c1 + hydrogen atom, [H]	115.5
C-H	NCOC(=O)c1[c]c(Cl)ccc1 + hydrogen atom, [H]	115.5
C-H	NCOC(=O)c1cc[c]c(Cl)c1 + hydrogen atom, [H]	114.6
C-H	NCOC(=O)c1c[c]cc(Cl)c1 + hydrogen atom, [H]	113.2
C-C	NCO[C]=O + Clc1c[c]ccc1	107.5
N-H	[NH]COC(=O)c1cccc(Cl)c1 + hydrogen atom, [H]	105.3
C-O	NC[O] + O=[C]c1cccc(Cl)c1	101.6
C-H	N[CH]OC(=O)c1cccc(Cl)c1 + hydrogen atom, [H]	98.2
C-Cl	NCOC(=O)c1c[c]ccc1 + chlorine atom, [Cl]	96.7
C-N	amino radical, [NH2] + [CH2]OC(=O)c1cccc(Cl)c1	92.1
C-O	[CH2]N + [O]C(=O)c1cccc(Cl)c1	89.4

## NCOC(=O)c1cccc(N)c1

bond	radicals formed	bond dissociation enthalpy (kcal/mol)
C-H	NCOC(=O)c1[c]c(N)ccc1 + hydrogen atom, [H]	114.4
C-H	NCOC(=O)c1cc[c]c(N)c1 + hydrogen atom, [H]	113.3
C-H	NCOC(=O)c1[c]ccc(N)c1 + hydrogen atom, [H]	113.2
C-H	NCOC(=O)c1c[c]cc(N)c1 + hydrogen atom, [H]	112.7
C-C	NCO[C]=O + Nc1c[c]ccc1	106.4
N-H	[NH]COC(=O)c1cccc(N)c1 + hydrogen atom, [H]	103.7
C-N	NCOC(=O)c1c[c]ccc1 + amino radical, [NH2]	103.1
C-O	NC[O] + Nc1cccc([C]=O)c1	99.4
C-H	N[CH]OC(=O)c1cccc(N)c1 + hydrogen atom, [H]	96.7
N-H	[NH]c1cccc(C(=O)OCN)c1 + hydrogen atom, [H]	90.4
C-N	amino radical, [NH2] + [CH2]OC(=O)c1cccc(N)c1	90.2
C-O	[CH2]N + Nc1cccc(C([O])=O)c1	86.9

## NCc1cccc(C(=O)OCBr)c1

bond	radicals formed	bond dissociation enthalpy (kcal/mol)
C-H	NCc1[c]c(C(=O)OCBr)ccc1 + hydrogen atom, [H]	114.7
C-H	NCc1cc[c]c(C(=O)OCBr)c1 + hydrogen atom, [H]	114.2
C-H	NCc1c[c]cc(C(=O)OCBr)c1 + hydrogen atom, [H]	113.0
C-H	NCc1[c]ccc(C(=O)OCBr)c1 + hydrogen atom, [H]	112.7
C-C	NCc1c[c]ccc1 + O=[C]OCBr	108.9
N-H	[NH]Cc1cccc(C(=O)OCBr)c1 + hydrogen atom, [H]	100.4
C-H	NCc1cccc(C(=O)O[CH]Br)c1 + hydrogen atom, [H]	98.9
C-O	NCc1cccc([C]=O)c1 + [O]CBr	96.5
C-C	[CH2]N + O=C(OCBr)c1c[c]ccc1	95.8
C-O	NCc1cccc(C([O])=O)c1 + [CH2]Br	86.3
C-H	N[CH]c1cccc(C(=O)OCBr)c1 + hydrogen atom, [H]	79.7
C-N	amino radical, [NH2] + [CH2]c1cccc(C(=O)OCBr)c1	73.5
C-Br	[CH2]OC(=O)c1cccc(CN)c1 + bromine atom, [Br]	67.6

## NCc1cccc(C(=O)OCC(=O)O)c1

bond	radicals formed	bond dissociation enthalpy (kcal/mol)
C-H	NCc1cc[c]c(C(=O)OCC(=O)O)c1 + hydrogen atom, [H]	113.9
C-H	NCc1[c]c(C(=O)OCC(=O)O)ccc1 + hydrogen atom, [H]	113.7
C-H	NCc1[c]ccc(C(=O)OCC(=O)O)c1 + hydrogen atom, [H]	112.8
C-H	NCc1c[c]cc(C(=O)OCC(=O)O)c1 + hydrogen atom, [H]	112.7
O-H	NCc1cccc(C(=O)OCC([O])=O)c1 + hydrogen atom, [H]	111.1
C-C	NCc1c[c]ccc1 + O=[C]OCC(=O)O	109.4
C-O	NCc1cccc(C(=O)OC[C]=O)c1 + hydroxyl radical, [OH]	109.0
C-O	NCc1cccc([C]=O)c1 + [O]CC(=O)O	101.0
N-H	[NH]Cc1cccc(C(=O)OCC(=O)O)c1 + hydrogen atom, [H]	100.0
C-C	[CH2]N + O=C(O)COC(=O)c1c[c]ccc1	95.8
C-H	NCc1cccc(C(=O)O[CH]C(=O)O)c1 + hydrogen atom, [H]	92.2
C-C	[CH2]OC(=O)c1cccc(CN)c1 + O=[C]O	89.3
C-O	NCc1cccc(C([O])=O)c1 + [CH2]C(=O)O	82.3
C-H	N[CH]c1cccc(C(=O)OCC(=O)O)c1 + hydrogen atom, [H]	80.2
C-N	amino radical, [NH2] + [CH2]c1cccc(C(=O)OCC(=O)O)c1	73.6

## NCc1cccc(C(=O)OCC(F)(F)F)c1

bond	radicals formed	bond dissociation enthalpy (kcal/mol)
C-F	NCc1cccc(C(=O)OC[C](F)F)c1 + fluorine atom, [F]	127.3
C-H	NCc1cc[c]c(C(=O)OCC(F)(F)F)c1 + hydrogen atom, [H]	114.1
C-H	NCc1[c]c(C(=O)OCC(F)(F)F)ccc1 + hydrogen atom, [H]	113.8
C-H	NCc1[c]ccc(C(=O)OCC(F)(F)F)c1 + hydrogen atom, [H]	113.0
C-H	NCc1c[c]cc(C(=O)OCC(F)(F)F)c1 + hydrogen atom, [H]	112.9
C-C	NCc1c[c]ccc1 + O=[C]OCC(F)(F)F	109.8
C-O	NCc1cccc([C]=O)c1 + [O]CC(F)(F)F	100.3
N-H	[NH]Cc1cccc(C(=O)OCC(F)(F)F)c1 + hydrogen atom, [H]	100.0
C-H	NCc1cccc(C(=O)O[CH]C(F)(F)F)c1 + hydrogen atom, [H]	99.5
C-C	[CH2]OC(=O)c1cccc(CN)c1 + F[C](F)F	96.3
C-C	[CH2]N + O=C(OCC(F)(F)F)c1c[c]ccc1	96.0
C-O	NCc1cccc(C([O])=O)c1 + [CH2]C(F)(F)F	87.8
C-H	N[CH]c1cccc(C(=O)OCC(F)(F)F)c1 + hydrogen atom, [H]	80.0
C-N	amino radical, [NH2] + [CH2]c1cccc(C(=O)OCC(F)(F)F)c1	73.7